# Conformers (computed, gas phase, atoms numbered as in the SMILES, hydrogens last, ±0.1 kcal/mol)

## O=[N+]([O-])c1ccc([N+](=O)[O-])c(/C=C\[C@H]2CCCN2)c1

conformer: shape | relative energy (kcal/mol)
1: O1-N2-C4-C5 174°; C6-C7-N8-O9 -44°; C7-C11-C12-C13 -140°; C12-C13-C14-C15 149° | 0.00
2: O1-N2-C4-C5 -3°; C6-C7-N8-O9 32°; C7-C11-C12-C13 -138°; C12-C13-C14-C15 124° | 0.54
3: O1-N2-C4-C5 -180°; C6-C7-N8-O9 -44°; C7-C11-C12-C13 -58°; C12-C13-C14-C15 119° | 0.60
4: O1-N2-C4-C5 180°; C6-C7-N8-O9 -146°; C7-C11-C12-C13 61°; C12-C13-C14-C15 -112° | 0.67
5: O1-N2-C4-C5 -180°; C6-C7-N8-O9 32°; C7-C11-C12-C13 102°; C12-C13-C14-C15 -119° | 1.52

## O=[N+]([O-])c1ccc2c(NO)c(F)nnc2c1

1: O1-N2-C4-C5 178°; C7-C8-N9-O10 -47°; C8-N9-O10-H20 134° | 0.00
2: O1-N2-C4-C5 -179°; C7-C8-N9-O10 133°; C8-N9-O10-H20 109° | 1.56
3: O1-N2-C4-C5 180°; C7-C8-N9-O10 -47°; C8-N9-O10-H20 -61° | 1.74

## O=[N+]([O-])c1ccc2c(c1)C[C@H](OC(F)(F)F)CC2

1: O1-N2-C4-C5 -179°; C10-C11-O12-C13 101°; C11-O12-C13-F14 -58° | 0.00
2: O1-N2-C4-C5 -180°; C10-C11-O12-C13 137°; C11-O12-C13-F14 -63° | 0.05
3: O1-N2-C4-C5 -179°; C10-C11-O12-C13 139°; C11-O12-C13-F14 177° | 0.09
4: O1-N2-C4-C5 1°; C10-C11-O12-C13 103°; C11-O12-C13-F14 -177° | 0.16
5: O1-N2-C4-C5 0°; C10-C11-O12-C13 69°; C11-O12-C13-F14 45° | 0.79

## O=[N+]([O-])c1ccc2ccc3c(c2c1)CNCC3

1: O1-N2-C4-C5 179° | 0.00
2: O1-N2-C4-C5 178° | 0.23

## O=[N+]([O-])c1cccc(B(O)O)n1

1: O1-N2-C4-C5 1°; C7-C8-B9-O10 0°; C8-B9-O10-H16 180°; C8-B9-O11-H17 0°; hydrogen bond O11-H···N12 2.28 Å | 0.00
2: O1-N2-C4-C5 -2°; C7-C8-B9-O10 0°; C8-B9-O10-H16 0°; C8-B9-O11-H17 0°; hydrogen bond O11-H···N12 2.22 Å | 4.30

## O=[N+]([O-])c1cccc([C@H](O)[C@]23C[C@H](B(O)O)[C@@]2(Br)C3)c1

1: O1-N2-C4-C5 -5°; C7-C8-C9-O10 21°; C8-C9-O10-H25 64°; C8-C9-C11-C12 40°; C12-C13-B14-O15 -97° | 0.00
2: O1-N2-C4-C5 0°; C7-C8-C9-O10 -149°; C8-C9-O10-H25 58°; C8-C9-C11-C12 50°; C12-C13-B14-O15 -63° | 3.02
3: O1-N2-C4-C5 168°; C7-C8-C9-O10 14°; C8-C9-O10-H25 65°; C8-C9-C11-C12 31°; C12-C13-B14-O15 -22° | 3.05
4: O1-N2-C4-C5 -179°; C7-C8-C9-O10 -152°; C8-C9-O10-H25 -170°; C8-C9-C11-C12 45°; C12-C13-B14-O15 -26° | 3.72
5: O1-N2-C4-C5 -180°; C7-C8-C9-O10 -158°; C8-C9-O10-H25 -170°; C8-C9-C11-C12 43°; C12-C13-B14-O15 -27° | 3.76